Computed conformers of CCO[C@@H]1OC[C@@H](OC)[C@H]1F (gas phase, atoms numbered as in the SMILES, hydrogens last, from a machine-learned potential, ±0.004 eV)

conformer: shape | energy above the lowest (eV)
1: C1-C2-O3-C4 -177°; C2-O3-C4-O5 -64°; C6-C7-O8-C9 -176° | 0.000
2: C1-C2-O3-C4 100°; C2-O3-C4-O5 -61°; C6-C7-O8-C9 -175° | 0.048
3: C1-C2-O3-C4 -176°; C2-O3-C4-O5 -66°; C6-C7-O8-C9 -70° | 0.056
4: C1-C2-O3-C4 -178°; C2-O3-C4-O5 -67°; C6-C7-O8-C9 -162° | 0.072
5: C1-C2-O3-C4 -80°; C2-O3-C4-O5 -67°; C6-C7-O8-C9 -70° | 0.101